Bond lengths and angles (calculated, gas phase, atoms numbered as in the SMILES, hydrogens last)

C[S@@](=O)C[C@H](Br)C=O

| bond | length (Å) |
| --- | --- |
| C1-S2 | 1.794 |
| S2=O3 | 1.484 |
| S2-C4 | 1.811 |
| C4-C5 | 1.507 |
| C5-Br6 | 1.952 |
| C5-C7 | 1.511 |
| C7=O8 | 1.204 |

| angle | value (degrees) |
| --- | --- |
| C1-S2-O3 | 107.1 |
| C1-S2-C4 | 95.3 |
| O3-S2-C4 | 105.1 |
| S2-C4-C5 | 109.4 |
| C4-C5-Br6 | 112.0 |
| C4-C5-C7 | 113.0 |
| Br6-C5-C7 | 105.7 |
| C5-C7-O8 | 122.9 |

C[S@@](=O)C[C@@H](Br)CN

| bond | length (Å) |
| --- | --- |
| C1-S2 | 1.794 |
| S2=O3 | 1.489 |
| S2-C4 | 1.812 |
| C4-C5 | 1.518 |
| C5-Br6 | 1.956 |
| C5-C7 | 1.524 |
| C7-N8 | 1.457 |

| angle | value (degrees) |
| --- | --- |
| C1-S2-O3 | 106.2 |
| C1-S2-C4 | 95.3 |
| O3-S2-C4 | 106.1 |
| S2-C4-C5 | 113.4 |
| C4-C5-Br6 | 109.7 |
| C4-C5-C7 | 115.0 |
| Br6-C5-C7 | 108.8 |
| C5-C7-N8 | 108.7 |

C[S@@](=O)C[C@@H](Br)[S@@](C)=O

| bond | length (Å) |
| --- | --- |
| C1-S2 | 1.794 |
| S2=O3 | 1.484 |
| S2-C4 | 1.820 |
| C4-C5 | 1.515 |
| C5-Br6 | 1.941 |
| C5-S7 | 1.824 |
| S7-C8 | 1.789 |
| S7=O9 | 1.478 |

| angle | value (degrees) |
| --- | --- |
| C1-S2-O3 | 107.3 |
| C1-S2-C4 | 95.1 |
| O3-S2-C4 | 105.3 |
| S2-C4-C5 | 109.1 |
| C4-C5-Br6 | 108.6 |
| C4-C5-S7 | 108.3 |
| Br6-C5-S7 | 113.1 |
| C5-S7-C8 | 98.2 |
| C5-S7-O9 | 107.4 |
| C8-S7-O9 | 107.9 |

C[S@@](=O)C[C@@H](Br)c1ccc(F)cc1

| bond | length (Å) |
| --- | --- |
| C1-S2 | 1.795 |
| S2=O3 | 1.484 |
| S2-C4 | 1.819 |
| C4-C5 | 1.518 |
| C5-Br6 | 1.963 |
| C5-C7 | 1.499 |
| C7:C8 | 1.393 |
| C8:C9 | 1.391 |
| C9:C10 | 1.381 |
| C10-F11 | 1.342 |
| C10:C12 | 1.385 |
| C12:C13 | 1.387 |
| C13:C7 | 1.396 |

| angle | value (degrees) |
| --- | --- |
| C1-S2-O3 | 107.0 |
| C1-S2-C4 | 95.4 |
| O3-S2-C4 | 105.7 |
| S2-C4-C5 | 108.0 |
| C4-C5-Br6 | 107.6 |
| C4-C5-C7 | 113.6 |
| Br6-C5-C7 | 111.3 |
| C5-C7-C8 | 119.0 |
| C5-C7-C13 | 121.6 |
| C8-C7-C13 | 119.3 |
| C7-C8-C9 | 120.7 |
| C8-C9-C10 | 118.4 |
| C9-C10-F11 | 118.9 |
| C9-C10-C12 | 122.4 |

C[S@@](=O)C[C@H](Br)c1ccc([N+](=O)[O-])cc1

| bond | length (Å) |
| --- | --- |
| C1-S2 | 1.798 |
| S2=O3 | 1.486 |
| S2-C4 | 1.833 |
| C4-C5 | 1.518 |
| C5-Br6 | 1.963 |
| C5-C7 | 1.499 |
| C7:C8 | 1.396 |
| C8:C9 | 1.386 |
| C9:C10 | 1.388 |
| C10-N11 | 1.469 |
| N11=O12 | 1.222 |
| N11-O13 | 1.222 |
| C10:C14 | 1.385 |
| C14:C15 | 1.390 |
| C15:C7 | 1.393 |

| angle | value (degrees) |
| --- | --- |
| C1-S2-O3 | 107.3 |
| C1-S2-C4 | 99.5 |
| O3-S2-C4 | 106.3 |
| S2-C4-C5 | 111.6 |
| C4-C5-Br6 | 107.8 |
| C4-C5-C7 | 114.7 |
| Br6-C5-C7 | 110.1 |
| C5-C7-C8 | 121.2 |
| C5-C7-C15 | 119.0 |
| C8-C7-C15 | 119.7 |
| C7-C8-C9 | 120.6 |
| C8-C9-C10 | 118.4 |
| C9-C10-N11 | 118.7 |
| C9-C10-C14 | 122.4 |

C[S@@](=O)C[C@@H](Cl)Br

| bond | length (Å) |
| --- | --- |
| C1-S2 | 1.796 |
| S2=O3 | 1.482 |
| S2-C4 | 1.817 |
| C4-C5 | 1.510 |
| C5-Cl6 | 1.769 |
| C5-Br7 | 1.937 |

| angle | value (degrees) |
| --- | --- |
| C1-S2-O3 | 107.1 |
| C1-S2-C4 | 94.9 |
| O3-S2-C4 | 105.0 |
| S2-C4-C5 | 109.3 |
| C4-C5-Cl6 | 109.9 |
| C4-C5-Br7 | 111.1 |
| Cl6-C5-Br7 | 110.5 |